## Calculated deprotonation enthalpies of [C-]#[N+]COC(C)=O (isolated molecules, 298.15 K, ±1.8 kJ/mol)

| ion formed | atom | deprotonation enthalpy (kJ/mol) |
| --- | --- | --- |
| [C-]#[N+]COC([CH2-])=O | C | 1499 |